**Calculated electron affinities of radicals (isolated molecules, 298.15 K, machine-learned potential, ±2 kJ/mol)**

| radical | anion | electron affinity (kJ/mol) |
| --- | --- | --- |
| [NH]Nc1ncn[nH]1 | [NH-]Nc1ncn[nH]1 | 109.7 |
| N[N]c1ncn[nH]1 | N[N-]c1ncn[nH]1 | 139.2 |
| NNC1=NC=N[N]1 | NNc1ncn[n-]1 | 264.6 |
| CN(CF)C(=O)[CH]CO | CN(CF)C(=O)[CH-]CO | 207.8 |
| CN(CF)C(=O)CC[O] | CN(CF)C(=O)CC[O-] | 247.6 |
| [CH2]S(=O)CC(=O)C=[N+]=[N-] | [CH2-]S(=O)CC(=O)C=[N+]=[N-] | 215.2 |
| CS(=O)[CH]C(=O)C=[N+]=[N-] | CS(=O)[CH-]C(=O)C=[N+]=[N-] | 274.2 |